# Computed effects of one substituent (isolated molecules, 298.15 K, machine-learned potential, ±2 kJ/mol)

## Bond dissociation enthalpy

substituent: molecule | product | bond dissociation enthalpy (kJ/mol)
isopropyl: COC(O)(CSC)C(C)C | [CH2]OC(O)(CSC)C(C)C + [H] | 401
H: COC(O)CSC | [CH2]OC(O)CSC + [H] | 406
4-methylphenyl: COC(O)(CSC)c1ccc(C)cc1 | [CH2]OC(O)(CSC)c1ccc(C)cc1 + [H] | 408
methylsulfonyl: COC(O)(CSC)S(C)(=O)=O | [CH2]OC(O)(CSC)S(C)(=O)=O + [H] | 410
ethynyl: C#CC(O)(CSC)OC | C#CC(O)(CSC)O[CH2] + [H] | 410
fluoro: COC(O)(F)CSC | [CH2]OC(O)(F)CSC + [H] | 416

## Loss of water

substituent: molecule | product | reaction enthalpy (kJ/mol)
formyl: Nc1ccc(C(O)CC=O)cc1 | Nc1ccc(C=CC=O)cc1 + O | 17
2-thienyl: Nc1ccc(C(O)Cc2cccs2)cc1 | Nc1ccc(C=Cc2cccs2)cc1 + O | 19
methyl: CCC(O)c1ccc(N)cc1 | CC=Cc1ccc(N)cc1 + O | 32
trimethylsilyl: C[Si](C)(C)CC(O)c1ccc(N)cc1 | C[Si](C)(C)C=Cc1ccc(N)cc1 + O | 32
allyl: C=CCCC(O)c1ccc(N)cc1 | C=CCC=Cc1ccc(N)cc1 + O | 35
trifluoromethoxy: Nc1ccc(C(O)COC(F)(F)F)cc1 | Nc1ccc(C=COC(F)(F)F)cc1 + O | 38
H: CC(O)c1ccc(N)cc1 | C=Cc1ccc(N)cc1 + O | 40

## Proton affinity

substituent: molecule | product | proton affinity (kJ/mol)
nitro: O=C(O)N(CO)[N+](=O)[O-] | O=[N+]([O-])N(CO)C(O)=[OH+] | 788
difluoromethyl: O=C(O)N(CO)C(F)F | OCN(C(O)=[OH+])C(F)F | 815
H: O=C(O)NCO | OCNC(O)=[OH+] | 841
4-fluorophenyl: O=C(O)N(CO)c1ccc(F)cc1 | OCN(C(O)=[OH+])c1ccc(F)cc1 | 858
methoxymethyl: COCN(CO)C(=O)O | COCN(CO)C(O)=[OH+] | 862
phenyl: O=C(O)N(CO)c1ccccc1 | OCN(C(O)=[OH+])c1ccccc1 | 865
dimethylphosphino: CP(C)N(CO)C(=O)O | CP(C)N(CO)C(O)=[OH+] | 874
2-oxopropyl: CC(=O)CN(CO)C(=O)O | CC(=O)CN(CO)C(O)=[OH+] | 875
4-aminophenyl: Nc1ccc(N(CO)C(=O)O)cc1 | Nc1ccc(N(CO)C(O)=[OH+])cc1 | 887